Vibrations (calculated, isolated molecules, harmonic)

**COc1ccc([C@@H]2CC[C@H](OC)C2)cc1, C13H18O2**

Harmonic vibrations (cm^-1): 30, 42, 70, 98, 113, 145, 185, 215, 223, 243, 276, 304, 349, 378, 411, 431, 453, 461, 552, 560, 593, 647, 711, 742, 761, 810, 823, 845, 850, 870, 927, 937, 946, 962, 991, 992, 1028, 1035, 1062, 1085, 1104, 1126, 1144, 1162, 1183, 1184, 1189, 1196, 1213, 1233, 1239, 1254, 1279, 1287, 1307, 1318, 1338, 1343, 1347, 1352, 1386, 1395, 1455, 1476, 1479, 1482, 1489, 1503, 1504, 1506, 1517, 1518, 1553, 1629, 1665, 2997, 3012, 3018, 3042, 3047, 3054, 3062, 3065, 3085, 3110, 3112, 3120, 3133, 3155, 3168, 3169, 3201, 3217
Zero-point energy: 755 kJ/mol
Entropy at 298.15 K (vibrations below 60 cm^-1 counted as 60): 496.9 J/(mol K)
Rotational constants (GHz): 1.424, 0.290, 0.259

**COCCOC(=O)/C=C\C1CCC1, C10H16O3**

Harmonic vibrations (cm^-1): 9, 20, 48, 57, 87, 104, 131, 169, 208, 238, 242, 287, 330, 360, 408, 437, 536, 589, 614, 708, 731, 796, 797, 841, 868, 902, 915, 939, 943, 957, 991, 1015, 1041, 1063, 1081, 1106, 1138, 1151, 1178, 1192, 1205, 1224, 1236, 1243, 1257, 1264, 1269, 1278, 1288, 1289, 1334, 1349, 1404, 1437, 1460, 1482, 1483, 1483, 1492, 1500, 1510, 1517, 1524, 1692, 1766, 2983, 2995, 3038, 3051, 3051, 3057, 3071, 3088, 3112, 3122, 3124, 3131, 3142, 3143, 3151, 3202
Zero-point energy: 656 kJ/mol
Entropy at 298.15 K (vibrations below 60 cm^-1 counted as 60): 501.2 J/(mol K)
Rotational constants (GHz): 1.979, 0.282, 0.273

**C[C@@H](F)C=O, C3H5FO**

Harmonic vibrations (cm^-1): 55, 228, 257, 380, 432, 553, 863, 911, 968, 1122, 1148, 1166, 1339, 1354, 1399, 1415, 1495, 1507, 1791, 2957, 3058, 3064, 3144, 3153
Zero-point energy: 202 kJ/mol
Entropy at 298.15 K (vibrations below 60 cm^-1 counted as 60): 316.5 J/(mol K)
Rotational constants (GHz): 8.567, 3.988, 2.920

**CCO[C@@H]1[C@H](N)[C@@H](Sc2cccs2)CC[C@@H]1[N+](=O)[O-], C12H18N2O3S2**

Harmonic vibrations (cm^-1): 22, 39, 50, 54, 65, 82, 86, 102, 144, 189, 197, 217, 226, 240, 263, 279, 287, 312, 337, 358, 391, 435, 444, 465, 488, 501, 519, 573, 585, 641, 657, 717, 718, 756, 761, 793, 808, 838, 854, 868, 890, 895, 923, 930, 940, 949, 991, 1015, 1015, 1046, 1079, 1083, 1105, 1108, 1119, 1122, 1128, 1178, 1194, 1206, 1218, 1248, 1254, 1259, 1290, 1310, 1329, 1342, 1348, 1371, 1374, 1381, 1391, 1398, 1409, 1419, 1424, 1436, 1444, 1494, 1495, 1501, 1504, 1521, 1543, 1605, 1657, 3027, 3033, 3041, 3050, 3051, 3062, 3073, 3088, 3099, 3106, 3122, 3129, 3132, 3210, 3226, 3252, 3486, 3567
Zero-point energy: 790 kJ/mol
Entropy at 298.15 K (vibrations below 60 cm^-1 counted as 60): 597.6 J/(mol K)
Rotational constants (GHz): 0.566, 0.184, 0.166

**C1CC[C@@]23OCCC[C@H]2CCC[C@H]3C1, C13H22O**

Harmonic vibrations (cm^-1): 124, 134, 176, 190, 208, 286, 298, 317, 339, 362, 381, 417, 438, 455, 474, 499, 524, 560, 587, 604, 697, 806, 827, 845, 857, 866, 886, 898, 900, 914, 946, 959, 987, 994, 1001, 1029, 1058, 1061, 1069, 1092, 1107, 1122, 1139, 1146, 1166, 1182, 1185, 1204, 1220, 1227, 1253, 1267, 1289, 1296, 1308, 1320, 1329, 1336, 1362, 1368, 1370, 1374, 1382, 1385, 1388, 1390, 1397, 1407, 1409, 1413, 1482, 1485, 1486, 1493, 1494, 1498, 1504, 1508, 1510, 1528, 2985, 3001, 3015, 3020, 3024, 3025, 3029, 3033, 3033, 3036, 3038, 3057, 3064, 3069, 3070, 3072, 3080, 3082, 3085, 3090, 3096, 3102
Zero-point energy: 879 kJ/mol
Entropy at 298.15 K (vibrations below 60 cm^-1 counted as 60): 429.6 J/(mol K)
Rotational constants (GHz): 0.950, 0.745, 0.517